## Computed proton affinities (gas phase, 298.15 K, ±0.6 kcal/mol)

### C#Cc1cccc(S(=O)(=O)NCC#N)c1

ion formed	atom	proton affinity (kcal/mol)
C#Cc1cccc(S(=O)(=[OH+])NCC#N)c1	O	190.5
C#Cc1cccc(S(=O)(=O)NCC#[NH+])c1	N	188.4

### C#Cc1cccc(S(=O)(=O)NCC(=O)O)c1

ion formed	atom	proton affinity (kcal/mol)
C#Cc1cccc(S(=O)(=[OH+])NCC(=O)O)c1	O	204.8
C#Cc1cccc(S(=O)(=O)NCC(O)=[OH+])c1	O	203.9

### C#Cc1cccc(S(=O)(=O)NCC(C)(C)C)c1

ion formed	atom	proton affinity (kcal/mol)
C#Cc1cccc(S(=O)(=[OH+])NCC(C)(C)C)c1	O	199.7

### C#Cc1cccc(S(=O)(=O)NCC(C)=O)c1

ion formed	atom	proton affinity (kcal/mol)
C#Cc1cccc(S(=O)(=O)NCC(C)=[OH+])c1	O	205.3
C#Cc1cccc(S(=O)(=[OH+])NCC(C)=O)c1	O	205.2